# Computed geometry (isolated molecules, Å, at the energy minimum)

32
C13H15F3O
C 1.64 0.23 0.18
H 0.60 -1.34 -0.83
C 2.80 0.19 -0.81
O 3.41 -1.10 -0.85
C -1.71 -1.19 0.27
H 3.79 -1.28 1.19
H 2.54 1.34 -2.66
C -0.90 -0.09 0.01
C -3.40 0.22 1.22
H 1.82 -0.36 1.08
H -3.57 -1.91 1.06
C 2.16 0.43 -2.19
C 0.64 0.48 -1.96
H 1.46 1.27 0.49
H 0.07 0.05 -2.78
F -5.54 -0.63 1.70
H -0.76 2.05 0.18
C -1.36 1.18 0.37
C -4.72 0.40 1.90
C 4.29 -1.32 0.22
F -5.36 1.50 1.47
H 2.43 -0.40 -2.83
F -4.58 0.54 3.23
C -2.60 1.34 0.97
C -2.95 -1.04 0.87
H -2.96 2.32 1.24
H -1.36 -2.18 -0.00
H 4.72 -2.31 0.08
H 5.10 -0.58 0.22
C 0.45 -0.27 -0.64
H 0.31 1.52 -1.83
H 3.57 0.93 -0.57
SMILES: CO[C@H]1CC[C@H](c2ccc(C(F)(F)F)cc2)C1

32
C13H15F3O
H -0.35 1.67 1.35
F -2.13 -0.68 -5.07
H 1.95 -0.69 3.24
H 3.11 -0.71 0.59
H 3.85 0.89 0.75
O 2.09 0.71 1.74
H 0.59 1.55 3.61
H 0.67 1.06 -2.94
H -1.75 1.20 2.31
C -0.75 0.89 1.99
C -0.10 0.56 -2.38
H -2.84 -1.27 -0.37
H 3.89 -0.25 2.11
C -0.94 -0.28 -0.26
H -1.63 -1.04 1.58
C -1.41 0.29 -4.49
C -2.07 -0.76 -0.93
C 0.20 0.64 3.15
F -0.23 0.34 -5.14
C -0.78 -0.45 1.22
H -3.09 -0.97 -2.80
C -2.22 -0.59 -2.30
H -0.28 0.04 3.93
C 0.53 -1.18 1.63
H 1.11 -1.49 0.77
F -2.04 1.45 -4.75
C -1.23 0.07 -3.02
H 0.30 -2.07 2.21
C 3.29 0.12 1.28
H 0.92 0.77 -0.50
C 1.30 -0.19 2.51
C 0.04 0.39 -1.01
SMILES: CO[C@H]1CC[C@@H](c2ccc(C(F)(F)F)cc2)C1

28
C8H17NOS
O -2.26 2.35 -0.97
H -0.75 0.14 1.24
C 0.09 1.20 -0.43
C -0.57 -0.03 0.18
C 1.66 -1.30 0.77
H 0.99 1.48 0.13
H 2.56 -1.03 0.21
H -0.79 -0.43 -2.58
H -1.39 1.07 -2.70
H -0.27 2.77 1.94
C 1.41 -2.79 1.08
H -1.84 1.92 1.72
S -0.95 2.69 -0.36
H 1.72 -3.17 2.05
H -0.68 -3.30 0.33
C -0.09 -2.53 0.84
H 0.84 1.99 -2.29
H 1.62 -0.70 1.69
C -1.23 2.76 1.42
H -1.54 -0.19 -0.29
H -1.76 3.69 1.61
C 0.30 -1.27 0.05
H 1.34 0.35 -1.96
H 1.83 -3.43 0.29
N -0.55 0.53 -2.81
C 0.48 1.03 -1.91
H -0.59 -2.26 1.77
H 0.44 -1.54 -1.00
SMILES: C[S@](=O)[C@H](CN)CC1CCC1

18
C5H8N4O
H -2.45 0.49 -0.25
H 2.15 -1.68 0.15
O -0.93 0.53 1.50
C -0.97 1.46 -1.26
N 0.56 -0.22 -0.04
H 1.80 -0.67 2.36
N 0.91 0.14 -2.18
C 0.75 -0.96 2.30
C 1.61 -1.00 -0.48
H -2.41 0.15 -1.85
C 0.03 -0.15 1.26
C 0.16 0.48 -1.17
H -0.85 1.95 -2.23
H -0.87 2.21 -0.48
H 0.27 -0.79 3.26
H 0.71 -2.02 2.05
N 1.83 -0.81 -1.74
N -2.30 0.88 -1.17
SMILES: CC(=O)n1cnnc1CN

33
C15H15NO2
C -0.37 -1.54 -0.77
H 2.37 -0.04 -2.31
C 0.37 4.29 1.50
C 1.79 -0.84 -1.86
C -0.87 -2.62 1.33
O 0.43 0.75 -0.83
H -0.75 -2.69 2.40
C -1.84 -3.45 -0.72
H -1.62 3.22 0.17
H -1.31 -2.38 -2.50
C 2.35 -2.03 -1.65
H -2.47 -4.16 -1.23
H -1.16 1.67 -1.77
N -2.91 -5.39 1.99
C -0.21 -1.63 0.61
C 0.37 -0.47 -1.54
C -0.72 2.63 0.06
H -0.16 -0.30 -2.49
C 1.67 4.66 2.17
H 2.01 3.84 2.80
H -1.58 0.74 -0.33
H 0.42 -0.91 1.12
H 3.38 -2.21 -1.92
C 0.39 3.05 0.69
C -0.82 1.40 -0.76
H 1.80 -2.85 -1.20
C -1.19 -2.45 -1.43
H 1.55 5.56 2.76
H 2.44 4.82 1.41
O -0.63 4.97 1.63
H 1.31 2.49 0.61
C -1.68 -3.53 0.66
C -2.36 -4.56 1.40
SMILES: C=C[C@H](OC/C=C/C(C)=O)c1ccc(C#N)cc1

33
C15H15NO2
H 4.80 -0.25 -0.10
H -4.47 4.65 0.52
N 6.68 -3.18 -0.08
C -4.46 3.88 1.29
H -1.58 0.46 1.12
H 1.05 -3.47 -0.22
O 0.14 0.47 -0.04
C -3.46 2.81 0.93
C 0.17 -0.94 -0.22
C 5.59 -2.79 -0.10
H -0.38 -1.42 0.59
H -2.02 -2.50 -0.74
C 1.61 -1.40 -0.18
C -0.47 -1.32 -1.53
H -1.97 -2.37 -2.58
O -3.78 1.64 0.82
C 3.18 -3.23 -0.15
H 0.00 -0.92 -2.42
H -4.17 4.35 2.23
C -1.17 0.95 0.23
C 1.87 -2.77 -0.19
C -2.06 3.26 0.74
H -5.45 3.44 1.38
H -1.85 0.71 -0.59
H 3.38 -4.29 -0.16
C 4.23 -2.32 -0.12
C 2.66 -0.49 -0.15
C -1.54 -2.11 -1.62
H 2.45 0.57 -0.14
C -1.06 2.42 0.43
H -1.85 4.31 0.86
H -0.06 2.82 0.30
C 3.97 -0.95 -0.12
SMILES: C=C[C@H](OC/C=C\C(C)=O)c1ccc(C#N)cc1